# Reaction energies (computed, gas phase, 298.15 K, ±3 kJ/mol)

{"reaction": "NCC(=O)C=CC(O)Cc1ccccc1 + [H][H] (hydrogen) -> NCC(O)C=CC(O)Cc1ccccc1", "type": "hydrogenation of the C=O bond", "reaction_enthalpy_kj_per_mol": -55, "gibbs_energy_of_reaction_kj_per_mol": -16}